Calculated bonds broken and formed (isolated molecules, 298.15 K, bond dissociation enthalpies in kJ/mol, machine-learned potential, ±2 kJ/mol)

O=C(C=CO)Cc1ccc([N+](=O)[O-])cc1 + ClCl → O=C(C=CO)C(Cl)c1ccc([N+](=O)[O-])cc1 + Cl: ΔH -108.6 kJ/mol
  broken: C-H in O=C(C=CO)Cc1ccc([N+](=O)[O-])cc1 348.4, Cl-Cl in ClCl 242.0
  formed: C-Cl in O=C(C=CO)C(Cl)c1ccc([N+](=O)[O-])cc1 267.9, H-Cl in Cl 431.1

CN(C)CN(C)C(=O)CS + N → NC(=O)CS + CNCN(C)C: ΔH 20.1 kJ/mol
  broken: C-N in CN(C)CN(C)C(=O)CS 383.4, N-H in N 448.6
  formed: C-N in NC(=O)CS 417.1, N-H in CNCN(C)C 394.8